**Tautomeric equilibria (calculated, isolated molecules, 298.15 K, ±3 kJ/mol)**

tautomer A: tautomer B | ΔH (A to B) (kJ/mol) | ΔG (A to B) (kJ/mol) | B at equilibrium (%)
- CNC1(S(N)(=O)=O)CCCCC(NOC(C)=O)C1: C=C(O)ONC1CCCCC(NC)(S(N)(=O)=O)C1 | 129.2 | 125.2 | <1